A relaxed molecule: computed positions (Å); atoms in no particular order

Positions:
C1 2.872 2.499 -1.318
H2 -0.631 1.478 3.123
H3 1.234 -0.849 0.739
C4 1.468 -0.804 -1.904
O5 -0.703 -1.598 0.640
H6 0.208 1.025 0.816
H7 0.539 -2.630 -1.692
C8 -2.806 -0.553 0.375
H9 3.245 3.271 -1.982
H10 1.019 -2.599 0.782
C11 0.675 -1.682 0.310
H12 -3.386 0.325 0.114
C13 -3.423 -1.663 0.771
H14 3.651 2.193 -0.623
H15 1.614 -0.850 -2.971
H16 -4.500 -1.704 0.833
H17 -1.093 -0.183 -0.804
H18 -2.859 -2.546 1.035
H19 -1.408 1.685 0.759
O20 2.496 1.212 -3.319
H21 2.035 2.875 -0.732
H22 -0.374 -0.254 2.899
C23 2.430 1.320 -2.126
O24 1.927 0.355 -1.305
C25 -0.968 0.600 2.575
C26 0.897 -1.753 -1.169
H27 -2.002 0.402 2.850
C28 -1.323 -0.384 0.251
C29 -0.831 0.812 1.076

Bonds of each atom but hydrogen, with their lengths:
C1: H9 1.084, H14 1.088, H21 1.089, C23 1.496
C4: H15 1.078, O24 1.383, C26 1.329
O5: C11 1.419, C28 1.418
C8: H12 1.084, C13 1.330, C28 1.498
C11: H3 1.091, O5 1.419, H10 1.087, C26 1.497
C13: C8 1.330, H16 1.080, H18 1.081
O20: C23 1.200
C23: C1 1.496, O20 1.200, O24 1.363
O24: C4 1.383, C23 1.363
C25: H2 1.088, H22 1.090, H27 1.088, C29 1.520
C26: C4 1.329, H7 1.082, C11 1.497
C28: O5 1.418, C8 1.498, H17 1.098, C29 1.534
C29: H6 1.092, H19 1.093, C25 1.520, C28 1.534

Double bonds: C4=C26, C8=C13, O20=C23

SMILES: C=C[C@@H](CC)OC/C=C\OC(C)=O

Atoms in the order of the SMILES: C13, C8, C28, C29, C25, O5, C11, C26, C4, O24, C23, C1, O20